**Conformers of N#C[C@H]1CC[C@]23CCSCS[C@@H](NN)[C@H]2CNCC[C@H]3[C@H]1C(N)=O (calculated, isolated molecules, atoms numbered as in the SMILES, hydrogens last, from a machine-learned potential, ±0.4 kJ/mol)**

{"conformer": "1", "shape": "S11-C12-N13-N14 -58°; C12-N13-N14-H38 79°; C20-C21-C22-N23 -108°; C21-C22-N23-H50 -170°; C2 on C3 equatorial; C7 on C6 axial; C15 on C6 equatorial; C19 on C20 equatorial; C22 on C21 axial", "delta_e_kj_per_mol": 0.00}
{"conformer": "2", "shape": "S11-C12-N13-N14 -162°; C12-N13-N14-H38 91°; C20-C21-C22-N23 -109°; C21-C22-N23-H50 -16°; C2 on C3 equatorial; C7 on C6 axial; C15 on C6 equatorial; C19 on C20 equatorial; C22 on C21 axial", "delta_e_kj_per_mol": 4.22}
{"conformer": "3", "shape": "S11-C12-N13-N14 -60°; C12-N13-N14-H38 -82°; C20-C21-C22-N23 -109°; C21-C22-N23-H50 -170°; C2 on C3 equatorial; C7 on C6 axial; C15 on C6 equatorial; C19 on C20 equatorial; C22 on C21 axial", "delta_e_kj_per_mol": 14.58}
{"conformer": "4", "shape": "S11-C12-N13-N14 -68°; C12-N13-N14-H38 79°; C20-C21-C22-N23 -106°; C21-C22-N23-H50 -15°; C2 on C3 equatorial; C7 on C6 axial; C15 on C6 equatorial; C19 on C20 equatorial; C22 on C21 axial", "delta_e_kj_per_mol": 17.59}
{"conformer": "5", "shape": "S11-C12-N13-N14 -52°; C12-N13-N14-H38 33°; C20-C21-C22-N23 -59°; C21-C22-N23-H50 173°", "delta_e_kj_per_mol": 23.44}